Computed bond dissociation enthalpy by substituent (isolated molecules, 298.15 K, ±0.02 eV):

substituent      molecule                  product                           bond dissociation enthalpy (eV)
dimethylamino    CSc1cncc(N(C)C)c1         CSc1cn[c]c(N(C)C)c1 + [H]         4.509
carbamoyl        CSc1cncc(C(N)=O)c1        CSc1cn[c]c(C(N)=O)c1 + [H]        4.581
tert-butyl       CSc1cncc(C(C)(C)C)c1      CSc1cn[c]c(C(C)(C)C)c1 + [H]      4.596
methoxy          COc1cncc(SC)c1            COc1[c]ncc(SC)c1 + [H]            4.610
cyclopropyl      CSc1cncc(C2CC2)c1         CSc1cn[c]c(C2CC2)c1 + [H]         4.619
isopropyl        CSc1cncc(C(C)C)c1         CSc1cn[c]c(C(C)C)c1 + [H]         4.626
vinyl            C=Cc1cncc(SC)c1           C=Cc1[c]ncc(SC)c1 + [H]           4.626
hydroxy          CSc1cncc(O)c1             CSc1cn[c]c(O)c1 + [H]             4.629
amino            CSc1cncc(N)c1             CSc1cn[c]c(N)c1 + [H]             4.630
acetamido        CSc1cncc(NC(C)=O)c1       CSc1cn[c]c(NC(C)=O)c1 + [H]       4.632
methylthio       CSc1cncc(SC)c1            CSc1[c]ncc(SC)c1 + [H]            4.636
phenyl           CSc1cncc(-c2ccccc2)c1     CSc1cn[c]c(-c2ccccc2)c1 + [H]     4.644
acetyl           CSc1cncc(C(C)=O)c1        CSc1cn[c]c(C(C)=O)c1 + [H]        4.649
methyl           CSc1cncc(C)c1             CSc1cn[c]c(C)c1 + [H]             4.650
ethyl            CCc1cncc(SC)c1            CCc1[c]ncc(SC)c1 + [H]            4.650
hydroxymethyl    CSc1cncc(CO)c1            CSc1cn[c]c(CO)c1 + [H]            4.667
mercapto         CSc1cncc(S)c1             CSc1cn[c]c(S)c1 + [H]             4.667
aminomethyl      CSc1cncc(CN)c1            CSc1cn[c]c(CN)c1 + [H]            4.668
H                CSc1cccnc1                CSc1cc[c]nc1 + [H]                4.675
benzyl           CSc1cncc(Cc2ccccc2)c1     CSc1cn[c]c(Cc2ccccc2)c1 + [H]     4.678
acetoxy          CSc1cncc(OC(C)=O)c1       CSc1cn[c]c(OC(C)=O)c1 + [H]       4.695
formyl           CSc1cncc(C=O)c1           CSc1cn[c]c(C=O)c1 + [H]           4.700
ethynyl          C#Cc1cncc(SC)c1           C#Cc1[c]ncc(SC)c1 + [H]           4.714
fluoro           CSc1cncc(F)c1             CSc1cn[c]c(F)c1 + [H]             4.716
trifluoromethyl  CSc1cncc(C(F)(F)F)c1      CSc1cn[c]c(C(F)(F)F)c1 + [H]      4.721
bromo            CSc1cncc(Br)c1            CSc1cn[c]c(Br)c1 + [H]            4.728
methoxycarbonyl  COC(=O)c1cncc(SC)c1       COC(=O)c1[c]ncc(SC)c1 + [H]       4.732
chloro           CSc1cncc(Cl)c1            CSc1cn[c]c(Cl)c1 + [H]            4.736
methylsulfonyl   CSc1cncc(S(C)(=O)=O)c1    CSc1cn[c]c(S(C)(=O)=O)c1 + [H]    4.738
carboxy          CSc1cncc(C(=O)O)c1        CSc1cn[c]c(C(=O)O)c1 + [H]        4.738
cyano            CSc1cncc(C#N)c1           CSc1cn[c]c(C#N)c1 + [H]           4.748
nitro            CSc1cncc([N+](=O)[O-])c1  CSc1cn[c]c([N+](=O)[O-])c1 + [H]  4.782

substituent      molecule                       product                                bond dissociation enthalpy (eV)
tert-butyl       CC(C)(C)c1cccc2ccc(S)cc12      CC(C)(C)c1cccc2ccc(S)[c]c12 + [H]      4.682
acetamido        CC(=O)Nc1cccc2ccc(S)cc12       CC(=O)Nc1cccc2ccc(S)[c]c12 + [H]       4.800
acetyl           CC(=O)c1cccc2ccc(S)cc12        CC(=O)c1cccc2ccc(S)[c]c12 + [H]        4.818
isopropyl        CC(C)c1cccc2ccc(S)cc12         CC(C)c1cccc2ccc(S)[c]c12 + [H]         4.831
amino            Nc1cccc2ccc(S)cc12             Nc1cccc2ccc(S)[c]c12 + [H]             4.842
aminomethyl      NCc1cccc2ccc(S)cc12            NCc1cccc2ccc(S)[c]c12 + [H]            4.847
benzyl           Sc1ccc2cccc(Cc3ccccc3)c2c1     Sc1[c]c2c(Cc3ccccc3)cccc2cc1 + [H]     4.853
mercapto         Sc1ccc2cccc(S)c2c1             Sc1[c]c2c(S)cccc2cc1 + [H]             4.854
vinyl            C=Cc1cccc2ccc(S)cc12           C=Cc1cccc2ccc(S)[c]c12 + [H]           4.854
ethyl            CCc1cccc2ccc(S)cc12            CCc1cccc2ccc(S)[c]c12 + [H]            4.854
nitro            O=[N+]([O-])c1cccc2ccc(S)cc12  O=[N+]([O-])c1cccc2ccc(S)[c]c12 + [H]  4.858
methoxycarbonyl  COC(=O)c1cccc2ccc(S)cc12       COC(=O)c1cccc2ccc(S)[c]c12 + [H]       4.860
phenyl           Sc1ccc2cccc(-c3ccccc3)c2c1     Sc1[c]c2c(-c3ccccc3)cccc2cc1 + [H]     4.863
carboxy          O=C(O)c1cccc2ccc(S)cc12        O=C(O)c1cccc2ccc(S)[c]c12 + [H]        4.864
methyl           Cc1cccc2ccc(S)cc12             Cc1cccc2ccc(S)[c]c12 + [H]             4.873
dimethylamino    CN(C)c1cccc2ccc(S)cc12         CN(C)c1cccc2ccc(S)[c]c12 + [H]         4.877
formyl           O=Cc1cccc2ccc(S)cc12           O=Cc1cccc2ccc(S)[c]c12 + [H]           4.881
methylsulfonyl   CS(=O)(=O)c1cccc2ccc(S)cc12    CS(=O)(=O)c1cccc2ccc(S)[c]c12 + [H]    4.889
cyclopropyl      Sc1ccc2cccc(C3CC3)c2c1         Sc1[c]c2c(C3CC3)cccc2cc1 + [H]         4.891
carbamoyl        NC(=O)c1cccc2ccc(S)cc12        NC(=O)c1cccc2ccc(S)[c]c12 + [H]        4.895
methylthio       CSc1cccc2ccc(S)cc12            CSc1cccc2ccc(S)[c]c12 + [H]            4.902
trifluoromethyl  FC(F)(F)c1cccc2ccc(S)cc12      FC(F)(F)c1cccc2ccc(S)[c]c12 + [H]      4.905
hydroxy          Oc1cccc2ccc(S)cc12             Oc1cccc2ccc(S)[c]c12 + [H]             4.906
hydroxymethyl    OCc1cccc2ccc(S)cc12            OCc1cccc2ccc(S)[c]c12 + [H]            4.909
H                Sc1ccc2ccccc2c1                Sc1[c]c2ccccc2cc1 + [H]                4.912
bromo            Sc1ccc2cccc(Br)c2c1            Sc1[c]c2c(Br)cccc2cc1 + [H]            4.916
acetoxy          CC(=O)Oc1cccc2ccc(S)cc12       CC(=O)Oc1cccc2ccc(S)[c]c12 + [H]       4.919
ethynyl          C#Cc1cccc2ccc(S)cc12           C#Cc1cccc2ccc(S)[c]c12 + [H]           4.929
chloro           Sc1ccc2cccc(Cl)c2c1            Sc1[c]c2c(Cl)cccc2cc1 + [H]            4.930
methoxy          COc1cccc2ccc(S)cc12            COc1cccc2ccc(S)[c]c12 + [H]            4.941
fluoro           Fc1cccc2ccc(S)cc12             Fc1cccc2ccc(S)[c]c12 + [H]             4.957
cyano            N#Cc1cccc2ccc(S)cc12           N#Cc1cccc2ccc(S)[c]c12 + [H]           4.959

substituent     molecule                product                            bond dissociation enthalpy (eV)
vinyl           C=CCCC(=O)OC            [CH2]C=C + [CH2]C(=O)OC            3.101
2-thienyl       COC(=O)CCc1cccs1        [CH2]C(=O)OC + [CH2]c1cccs1        3.112
4-cyanophenyl   COC(=O)CCc1ccc(C#N)cc1  [CH2]C(=O)OC + [CH2]c1ccc(C#N)cc1  3.211
phenyl          COC(=O)CCc1ccccc1       [CH2]C(=O)OC + [CH2]c1ccccc1       3.224
methoxy         COCCC(=O)OC             [CH2]OC + [CH2]C(=O)OC             3.604
carboxymethyl   COC(=O)CCCC(=O)O        [CH2]C(=O)OC + [CH2]CC(=O)O        3.743
methylsulfinyl  COC(=O)CCS(C)=O         [CH2]C(=O)OC + [CH2]S(C)=O         3.750
H               CCC(=O)OC               [CH3] + [CH2]C(=O)OC               3.754
allyl           C=CCCCC(=O)OC           [CH2]CC=C + [CH2]C(=O)OC           3.755
2-oxopropyl     COC(=O)CCCC(C)=O        [CH2]C(=O)OC + [CH2]CC(C)=O        3.776
aminomethyl     COC(=O)CCCN             [CH2]C(=O)OC + [CH2]CN             3.779
benzyl          COC(=O)CCCc1ccccc1      [CH2]C(=O)OC + [CH2]Cc1ccccc1      3.780
methoxymethyl   COCCCC(=O)OC            [CH2]COC + [CH2]C(=O)OC            3.794
hydroxymethyl   COC(=O)CCCO             [CH2]C(=O)OC + [CH2]CO             3.796
fluoromethyl    COC(=O)CCCF             [CH2]C(=O)OC + [CH2]CF             3.801
cyanomethyl     COC(=O)CCCC#N           [CH2]C(=O)OC + [CH2]CC#N           3.830